Conformers, calculated (gas phase, atoms numbered as in the SMILES, hydrogens last, from a machine-learned potential, ±0.4 kJ/mol):

COC(=O)C1=C[C@@H](S)C1

| conformer | shape | energy above the lowest (kJ/mol) |
| --- | --- | --- |
| 1 | C1-O2-C3-O4 1°; O2-C3-C5-C6 -2°; C6-C7-S8-H15 49° | 0.0 |
| 2 | C1-O2-C3-O4 0°; O2-C3-C5-C6 179°; C6-C7-S8-H15 48° | 0.9 |
| 3 | C1-O2-C3-O4 0°; O2-C3-C5-C6 0°; C6-C7-S8-H15 -75° | 3.1 |
| 4 | C1-O2-C3-O4 0°; O2-C3-C5-C6 -179°; C6-C7-S8-H15 -73° | 4.0 |

C[S@@](=O)[C@@H](CC=O)Cc1cccs1

| conformer | shape | energy above the lowest (kJ/mol) |
| --- | --- | --- |
| 1 | C1-S2-C4-C5 144°; S2-C4-C5-C6 -71°; C4-C5-C6-O7 -4°; S2-C4-C8-C9 74°; C4-C8-C9-C10 -104° | 0.0 |
| 2 | C1-S2-C4-C5 121°; S2-C4-C5-C6 -67°; C4-C5-C6-O7 -2°; S2-C4-C8-C9 -81°; C4-C8-C9-C10 77° | 4.3 |
| 3 | C1-S2-C4-C5 146°; S2-C4-C5-C6 -71°; C4-C5-C6-O7 -5°; S2-C4-C8-C9 75°; C4-C8-C9-C10 71° | 4.5 |
| 4 | C1-S2-C4-C5 70°; S2-C4-C5-C6 -103°; C4-C5-C6-O7 2°; S2-C4-C8-C9 175°; C4-C8-C9-C10 -61° | 6.2 |
| 5 | C1-S2-C4-C5 161°; S2-C4-C5-C6 -164°; C4-C5-C6-O7 12°; S2-C4-C8-C9 -95°; C4-C8-C9-C10 77° | 6.5 |

C[S@@](=O)[C@H](CC=O)Cc1cccs1

| conformer | shape | energy above the lowest (kJ/mol) |
| --- | --- | --- |
| 1 | C1-S2-C4-C5 -142°; S2-C4-C5-C6 163°; C4-C5-C6-O7 -3°; S2-C4-C8-C9 -62°; C4-C8-C9-C10 101° | 0.0 |
| 2 | C1-S2-C4-C5 -63°; S2-C4-C5-C6 101°; C4-C5-C6-O7 -1°; S2-C4-C8-C9 -176°; C4-C8-C9-C10 60° | 0.3 |
| 3 | C1-S2-C4-C5 -154°; S2-C4-C5-C6 168°; C4-C5-C6-O7 -4°; S2-C4-C8-C9 78°; C4-C8-C9-C10 -76° | 3.5 |
| 4 | C1-S2-C4-C5 -75°; S2-C4-C5-C6 166°; C4-C5-C6-O7 -5°; S2-C4-C8-C9 -70°; C4-C8-C9-C10 107° | 4.7 |

CN[C@@]1(Cl)CCC[C@@H]1[C@@H](N[C@@H]1CC[C@@H]1OC)B(O)OC(C)C

| conformer | shape | energy above the lowest (kJ/mol) |
| --- | --- | --- |
| 1 | C1-N2-C3-Cl4 -66°; C7-C8-C9-N10 61°; C8-C9-N10-C11 64°; C9-N10-C11-C12 -73°; C13-C14-O15-C16 83°; hydrogen bond N2-H···O18 2.18 Å | 0.0 |
| 2 | C1-N2-C3-Cl4 -172°; C7-C8-C9-N10 56°; C8-C9-N10-C11 72°; C9-N10-C11-C12 -69°; C13-C14-O15-C16 83°; hydrogen bond N2-H···O18 2.22 Å | 28.1 |
| 3 | C1-N2-C3-Cl4 -60°; C7-C8-C9-N10 161°; C8-C9-N10-C11 -61°; C9-N10-C11-C12 -85°; C13-C14-O15-C16 69° | 31.4 |
| 4 | C1-N2-C3-Cl4 -60°; C7-C8-C9-N10 166°; C8-C9-N10-C11 -128°; C9-N10-C11-C12 -86°; C13-C14-O15-C16 67° | 45.5 |

CN[C@@]1(Cl)CCC[C@@H]1[C@@H](N[C@@H]1CC[C@H]1OC)B(O)OC(C)C

| conformer | shape | energy above the lowest (kJ/mol) |
| --- | --- | --- |
| 1 | C1-N2-C3-Cl4 -59°; C7-C8-C9-N10 172°; C8-C9-N10-C11 -102°; C9-N10-C11-C12 -174°; C13-C14-O15-C16 -175°; hydrogen bond N2-H···N10 2.13 Å; hydrogen bond N10-H···O19 2.12 Å | 0.0 |
| 2 | C1-N2-C3-Cl4 -60°; C7-C8-C9-N10 -51°; C8-C9-N10-C11 -157°; C9-N10-C11-C12 177°; C13-C14-O15-C16 -80° | 18.0 |
| 3 | C1-N2-C3-Cl4 -59°; C7-C8-C9-N10 66°; C8-C9-N10-C11 -156°; C9-N10-C11-C12 -99°; C13-C14-O15-C16 -74°; hydrogen bond O18-H···N2 1.85 Å | 21.8 |